Conformers (calculated, isolated molecules, atoms numbered as in the SMILES, hydrogens last, ±0.4 kJ/mol)

CN(C)C[C@@H](Br)C#N:

conformer	shape	relative energy (kJ/mol)
1	C1-N2-C4-C5 152°; N2-C4-C5-Br6 174°	0.0
2	C1-N2-C4-C5 101°; N2-C4-C5-Br6 176°	1.2
3	C1-N2-C4-C5 72°; N2-C4-C5-Br6 61°	2.3
4	C1-N2-C4-C5 -64°; N2-C4-C5-Br6 167°	3.7
5	C1-N2-C4-C5 170°; N2-C4-C5-Br6 -49°	7.5

17
CN(C)C[C@@H](Br)C#N conformer 1, 0.0 kJ/mol
C -0.091 1.260 1.478
N 0.184 0.582 0.222
C 1.604 0.622 -0.081
C -0.322 -0.774 0.227
C -0.657 -1.205 -1.198
Br -1.168 -3.086 -1.212
C -1.744 -0.414 -1.762
N -2.613 0.212 -2.196
H -1.164 1.280 1.656
H 0.266 2.286 1.415
H 0.402 0.775 2.334
H 1.927 1.657 -0.164
H 2.207 0.127 0.695
H 1.806 0.134 -1.033
H 0.389 -1.496 0.651
H -1.236 -0.820 0.818
H 0.209 -1.140 -1.849

17
CN(C)C[C@@H](Br)C#N conformer 2, 1.2 kJ/mol
C 0.797 1.308 0.607
N 0.413 -0.094 0.519
C 0.367 -0.692 1.843
C -0.828 -0.283 -0.210
C -0.531 -0.742 -1.638
Br -2.206 -1.121 -2.563
C 0.211 0.243 -2.413
N 0.798 1.044 -3.006
H 1.784 1.380 1.058
H 0.846 1.750 -0.384
H 0.091 1.887 1.218
H -0.381 -0.217 2.494
H 0.137 -1.753 1.766
H 1.342 -0.589 2.315
H -1.422 -1.069 0.254
H -1.445 0.621 -0.240
H 0.023 -1.675 -1.620

17
CN(C)C[C@@H](Br)C#N conformer 3, 2.3 kJ/mol
C -1.117 0.966 -0.867
N -0.216 0.770 0.254
C -0.882 1.102 1.502
C 0.297 -0.578 0.306
C 1.305 -0.869 -0.802
Br 2.862 0.288 -0.668
C 1.743 -2.257 -0.743
N 2.054 -3.369 -0.676
H -1.487 1.989 -0.851
H -0.597 0.822 -1.812
H -1.980 0.283 -0.833
H -1.754 0.460 1.699
H -0.183 1.001 2.329
H -1.221 2.135 1.463
H 0.793 -0.733 1.264
H -0.504 -1.334 0.219
H 0.888 -0.676 -1.786

17
CN(C)C[C@@H](Br)C#N conformer 4, 3.7 kJ/mol
C 0.712 -1.590 0.543
N 0.295 -0.261 0.941
C 1.344 0.724 0.739
C -1.013 0.107 0.466
C -1.185 0.204 -1.067
Br -3.089 0.288 -1.489
C -0.547 1.376 -1.650
N -0.029 2.315 -2.084
H -0.088 -2.301 0.741
H 1.582 -1.881 1.130
H 0.992 -1.664 -0.518
H 2.192 0.462 1.370
H 1.697 0.783 -0.297
H 0.986 1.709 1.034
H -1.726 -0.645 0.806
H -1.302 1.064 0.900
H -0.822 -0.691 -1.564

N#Cc1ccc(CSSCCl)cc1:

conformer	shape	relative energy (kJ/mol)
1	C5-C6-C7-S8 103°; C6-C7-S8-S9 -57°; C7-S8-S9-C10 -89°; S8-S9-C10-Cl11 77°	0.0
2	C5-C6-C7-S8 71°; C6-C7-S8-S9 61°; C7-S8-S9-C10 -89°; S8-S9-C10-Cl11 -66°	1.8
3	C5-C6-C7-S8 -97°; C6-C7-S8-S9 59°; C7-S8-S9-C10 -91°; S8-S9-C10-Cl11 174°	3.4
4	C5-C6-C7-S8 -87°; C6-C7-S8-S9 177°; C7-S8-S9-C10 92°; S8-S9-C10-Cl11 -73°	3.9
5	C5-C6-C7-S8 104°; C6-C7-S8-S9 -63°; C7-S8-S9-C10 -88°; S8-S9-C10-Cl11 -69°	9.4

CC(=O)/C=C/N:

conformer	shape	relative energy (kJ/mol)
1	C1-C2-C4-C5 179°; C4-C5-N6-H12 15°	0.0
2	C1-C2-C4-C5 -1°; C4-C5-N6-H12 159°	2.3

13
CC(=O)/C=C/N conformer 1, 0.0 kJ/mol
C -1.734 1.189 0.931
C -0.281 0.883 0.664
O 0.606 1.589 1.118
C -0.014 -0.296 -0.166
C 1.257 -0.622 -0.465
N 1.667 -1.706 -1.182
H -1.817 2.089 1.531
H -2.200 0.352 1.453
H -2.267 1.320 -0.011
H -0.849 -0.885 -0.526
H 2.048 0.006 -0.074
H 0.987 -2.214 -1.717
H 2.597 -1.704 -1.555

13
CC(=O)/C=C/N conformer 2, 2.3 kJ/mol
C 1.610 0.115 -1.079
C 0.133 0.087 -1.410
O -0.237 0.118 -2.572
C -0.841 0.020 -0.323
C -0.498 -0.035 0.977
N -1.372 -0.033 2.031
H 2.168 0.185 -2.008
H 1.906 -0.790 -0.549
H 1.851 0.969 -0.447
H -1.881 0.021 -0.625
H 0.544 -0.039 1.268
H -1.047 -0.397 2.907
H -2.339 -0.220 1.831

N#C[C@@H]1C[C@H](Oc2ccccc2)[C@H](OCN2CCCOC2)CN1:

conformer	shape	relative energy (kJ/mol)
1	C4-C5-O6-C7 169°; C5-O6-C7-C8 -10°; C5-C13-O14-C15 93°; C13-O14-C15-N16 61°; O14-C15-N16-C17 -148°; C2 on C3 equatorial; O6 on C5 equatorial; O14 on C13 axial; C15 on N16 axial	0.0
2	C4-C5-O6-C7 164°; C5-O6-C7-C8 -6°; C5-C13-O14-C15 86°; C13-O14-C15-N16 125°; O14-C15-N16-C17 -64°; C2 on C3 equatorial; O6 on C5 equatorial; O14 on C13 axial; C15 on N16 equatorial	10.8
3	C4-C5-O6-C7 86°; C5-O6-C7-C8 -10°; C5-C13-O14-C15 138°; C13-O14-C15-N16 -68°; O14-C15-N16-C17 169°; C2 on C3 equatorial; O6 on C5 equatorial; O14 on C13 axial; C15 on N16 equatorial	10.9
4	C4-C5-O6-C7 71°; C5-O6-C7-C8 15°; C5-C13-O14-C15 100°; C13-O14-C15-N16 -157°; O14-C15-N16-C17 -152°; C2 on C3 equatorial; O6 on C5 equatorial; O14 on C13 axial; C15 on N16 axial	12.3
5	C4-C5-O6-C7 76°; C5-O6-C7-C8 5°; C5-C13-O14-C15 74°; C13-O14-C15-N16 154°; O14-C15-N16-C17 -169°; C2 on C3 equatorial; O6 on C5 equatorial; O14 on C13 axial; C15 on N16 axial	22.8

CCc1cc(C(=O)Nc2ccsc2)cc([Si](C)(C)C)c1:

conformer	shape	relative energy (kJ/mol)
1	C1-C2-C3-C4 87°; C4-C5-C6-O7 -24°; C5-C6-N8-C9 180°; C6-N8-C9-C10 178°; C14-C15-Si16-C17 5°	0.0
2	C1-C2-C3-C4 90°; C4-C5-C6-O7 26°; C5-C6-N8-C9 179°; C6-N8-C9-C10 -175°; C14-C15-Si16-C17 62°	0.5
3	C1-C2-C3-C4 -95°; C4-C5-C6-O7 155°; C5-C6-N8-C9 180°; C6-N8-C9-C10 179°; C14-C15-Si16-C17 157°	1.6
4	C1-C2-C3-C4 -4°; C4-C5-C6-O7 -24°; C5-C6-N8-C9 180°; C6-N8-C9-C10 179°; C14-C15-Si16-C17 102°	3.7
5	C1-C2-C3-C4 91°; C4-C5-C6-O7 27°; C5-C6-N8-C9 179°; C6-N8-C9-C10 15°; C14-C15-Si16-C17 72°	5.4

Oc1cccc(C/C(=N\c2nnon2)OC(F)(F)F)c1:

conformer	shape	relative energy (kJ/mol)
1	H21-O1-C2-C3 -180°; C5-C6-C7-C8 100°; C6-C7-C8-N9 114°; C8-N9-C10-N11 134°; C7-C8-O15-C16 176°	0.0
2	H21-O1-C2-C3 2°; C5-C6-C7-C8 -56°; C6-C7-C8-N9 -50°; C8-N9-C10-N11 119°; C7-C8-O15-C16 178°	1.3
3	H21-O1-C2-C3 -179°; C5-C6-C7-C8 114°; C6-C7-C8-N9 108°; C8-N9-C10-N11 -99°; C7-C8-O15-C16 174°	3.2
4	H21-O1-C2-C3 -177°; C5-C6-C7-C8 62°; C6-C7-C8-N9 60°; C8-N9-C10-N11 52°; C7-C8-O15-C16 178°	3.3
5	H21-O1-C2-C3 178°; C5-C6-C7-C8 -125°; C6-C7-C8-N9 56°; C8-N9-C10-N11 55°; C7-C8-O15-C16 179°	3.5